**Computed isomers of C7H8N2O3 (isolated molecules, 298.15 K, ±0.5 kcal/mol)**

{"isomer": "CC(=O)Nc1ccn(C(=O)O)c1", "enthalpy_above_the_lowest_of_these_kcal_per_mol": 0.0}
{"isomer": "CC(=O)O[C@@H]1CC(=O)N(C#N)C1", "enthalpy_above_the_lowest_of_these_kcal_per_mol": 18.6}
{"isomer": "N#CCCOC(=O)/C=C/C(N)=O", "enthalpy_above_the_lowest_of_these_kcal_per_mol": 21.2}
{"isomer": "COc1ncc(OC(C)=O)cn1", "enthalpy_above_the_lowest_of_these_kcal_per_mol": 25.9}
{"isomer": "CC(=O)Cc1ccc([N+](=O)[O-])[nH]1", "enthalpy_above_the_lowest_of_these_kcal_per_mol": 83.2}
{"isomer": "O=[N+]([O-])c1cccc(CNO)c1", "enthalpy_above_the_lowest_of_these_kcal_per_mol": 118.2}